## Electron affinities of radicals (computed, gas phase, 298.15 K, from a machine-learned potential, ±0.02 eV)

radical: anion; electron affinity (eV)
[CH2]C(=O)c1cnccc1C(F)(F)F: [CH2-]C(=O)c1cnccc1C(F)(F)F; 2.477